Conformers (calculated, gas phase, atoms numbered as in the SMILES, hydrogens last, ±0.1 kcal/mol)

CC(=O)N[C@H]1CC[C@H](c2ccccc2)C1=O:

conformer: shape | relative energy (kcal/mol)
1: C1-C2-N4-C5 170°; C2-N4-C5-C6 82°; C7-C8-C9-C10 -54° | 0.00
2: C1-C2-N4-C5 174°; C2-N4-C5-C6 76°; C7-C8-C9-C10 9° | 0.16
3: C1-C2-N4-C5 172°; C2-N4-C5-C6 77°; C7-C8-C9-C10 -110° | 0.55
4: C1-C2-N4-C5 -174°; C2-N4-C5-C6 -71°; C7-C8-C9-C10 -180° | 0.85
5: C1-C2-N4-C5 -174°; C2-N4-C5-C6 -71°; C7-C8-C9-C10 -70° | 0.85

CC(=O)N[C@H]1CC[C@@H](c2ccccc2)C1=O:

1: C1-C2-N4-C5 172°; C2-N4-C5-C6 78°; C7-C8-C9-C10 -164° | 0.00
2: C1-C2-N4-C5 175°; C2-N4-C5-C6 75°; C7-C8-C9-C10 14° | 0.08
3: C1-C2-N4-C5 171°; C2-N4-C5-C6 80°; C7-C8-C9-C10 20° | 0.20
4: C1-C2-N4-C5 174°; C2-N4-C5-C6 76°; C7-C8-C9-C10 80° | 0.68
5: C1-C2-N4-C5 172°; C2-N4-C5-C6 75°; C7-C8-C9-C10 -115° | 1.59

CC(=O)N[C@H]1CC[C@H](c2ccncc2)C1=O:

1: C1-C2-N4-C5 175°; C2-N4-C5-C6 76°; C7-C8-C9-C10 11° | 0.00
2: C1-C2-N4-C5 173°; C2-N4-C5-C6 78°; C7-C8-C9-C10 -56° | 0.07
3: C1-C2-N4-C5 172°; C2-N4-C5-C6 77°; C7-C8-C9-C10 127° | 0.07
4: C1-C2-N4-C5 -175°; C2-N4-C5-C6 -72°; C7-C8-C9-C10 -178° | 0.20
5: C1-C2-N4-C5 -173°; C2-N4-C5-C6 -72°; C7-C8-C9-C10 -71° | 0.42

CC(=O)N[C@H]1CC[C@@H](c2ccncc2)C1=O:

1: C1-C2-N4-C5 173°; C2-N4-C5-C6 76°; C7-C8-C9-C10 13° | 0.00
2: C1-C2-N4-C5 172°; C2-N4-C5-C6 77°; C7-C8-C9-C10 19° | 0.01
3: C1-C2-N4-C5 -173°; C2-N4-C5-C6 -69°; C7-C8-C9-C10 -116° | 0.03
4: C1-C2-N4-C5 172°; C2-N4-C5-C6 76°; C7-C8-C9-C10 -98° | 0.65

CC(=O)O[C@H]1CC[C@H](C(=O)O)C1=O:

1: C1-C2-O4-C5 180°; C2-O4-C5-C6 -72°; C7-C8-C9-O10 24°; C8-C9-O11-H23 11°; hydrogen bond O11-H···O13 1.86 Å | 0.00
2: C1-C2-O4-C5 -179°; C2-O4-C5-C6 -67°; C7-C8-C9-O10 -71°; C8-C9-O11-H23 -178° | 1.84
3: C1-C2-O4-C5 179°; C2-O4-C5-C6 84°; C7-C8-C9-O10 -33°; C8-C9-O11-H23 176° | 1.99
4: C1-C2-O4-C5 175°; C2-O4-C5-C6 155°; C7-C8-C9-O10 120°; C8-C9-O11-H23 -178° | 2.63
5: C1-C2-O4-C5 179°; C2-O4-C5-C6 85°; C7-C8-C9-O10 119°; C8-C9-O11-H23 -179° | 2.67

CC(=O)O[C@H]1CC[C@@H](C(=O)O)C1=O:

1: C1-C2-O4-C5 176°; C2-O4-C5-C6 159°; C7-C8-C9-O10 -21°; C8-C9-O11-H23 -13°; hydrogen bond O11-H···O13 1.87 Å | 0.00
2: C1-C2-O4-C5 -179°; C2-O4-C5-C6 -73°; C7-C8-C9-O10 -2°; C8-C9-O11-H23 -177° | 0.06
3: C1-C2-O4-C5 -180°; C2-O4-C5-C6 89°; C7-C8-C9-O10 -19°; C8-C9-O11-H23 -12°; hydrogen bond O11-H···O13 1.90 Å | 0.50
4: C1-C2-O4-C5 -180°; C2-O4-C5-C6 85°; C7-C8-C9-O10 -23°; C8-C9-O11-H23 -11°; hydrogen bond O11-H···O13 1.87 Å | 1.55
5: C1-C2-O4-C5 -179°; C2-O4-C5-C6 -72°; C7-C8-C9-O10 -172°; C8-C9-O11-H23 176° | 2.19